Cup cut from germanium, Ge73H76, heated, 1.5 ps at each temperature, calculated

temperature (K),bonds left from before heating,pieces,outcome
300,100%,1,holds its shape
700,100%,1,holds its shape
1100,100%,1,holds its shape
1600,99%,1,holds its shape
2200,72%,9,breaks up

Pieces at the end of 2200 K: Ge73H64, 4 H2 and 4 H

Gate cut from diamond, C43H64, heated, 1.5 ps at each temperature

| temperature (K) | bonds left from before heating | pieces | outcome |
| --- | --- | --- | --- |
| 300 | 100% | 1 | holds its shape |
| 700 | 100% | 1 | holds its shape |
| 1100 | 100% | 1 | holds its shape |
| 1600 | 100% | 1 | holds its shape |
| 2200 | 100% | 1 | holds its shape |

Gate cut from germanium, Ge8H12, heated, 1.5 ps at each temperature

temperature (K): 300, 700, 1100, 1600, 2200
bonds left from before heating: 100%, 100%, 100%, 100%, 91%
pieces: 1, 1, 1, 1, 1
outcome: bends but holds, bends but holds, bends but holds, bends but holds, bends but holds

Snowman cut from diamond, C33H46, heated, 1.5 ps at each temperature

| temperature (K) | bonds left from before heating | pieces | outcome |
| --- | --- | --- | --- |
| 300 | 100% | 1 | holds its shape |
| 700 | 100% | 1 | holds its shape |
| 1100 | 100% | 1 | holds its shape |
| 1600 | 100% | 1 | holds its shape |
| 2200 | 100% | 1 | holds its shape |

Spider cut from gold, Au48

Root-mean-square spreads of the atoms along three axes (Å): as cut 4.9 × 4.7 × 2.0, relaxed 3.4 × 3.2 × 1.8

Energy released: 44.3 eV, error not measured

Windmill cut from magnesium oxide, Mg15O15, heated, 1.5 ps at each temperature

| temperature (K) | bonds left from before heating | pieces | outcome |
| --- | --- | --- | --- |
| 300 | 100% | 1 | bends but holds |
| 700 | 100% | 1 | bends but holds |
| 1100 | 100% | 1 | bends but holds |
| 1600 | 87% | 1 | bends but holds |
| 2200 | 87% | 1 | bends but holds |